Computed isomers (isolated molecules, 298.15 K):

C11H14OS (±0.02 eV):

isomer	relative enthalpy (eV)
CS[C@H]1CCC=C[C@@H]1c1ccco1	0.006
COC[C@H]1CCC=C1c1cccs1	0.000
COCC1=CCC[C@H]1c1cccs1	0.156
OCC/C(=C\c1cccs1)C1CC1	0.635
COC/C=C(\c1cccs1)C1CC1	1.121

C8H9BrS (±0.009 eV):

isomer	relative enthalpy (eV)
C=C[C@H](Br)S/C=C\C#CC	0.000
C=C[C@H](Br)S/C=C/C#CC	0.047